## Computed bond strengths of CN(C)c1cccc2ccc(CN)cc12 (isolated molecules, 298.15 K, machine-learned potential, ±3 kJ/mol)

{"bond": "C-N", "radicals_formed": "methyl radical, [CH3] + C[N]c1cccc2ccc(CN)cc12", "bond_dissociation_enthalpy_kj_per_mol": 275.0}
{"bond": "C-N", "radicals_formed": "[CH2]c1ccc2cccc(N(C)C)c2c1 + amino radical, [NH2]", "bond_dissociation_enthalpy_kj_per_mol": 302.2}
{"bond": "C-H", "radicals_formed": "CN(C)c1cccc2ccc([CH]N)cc12 + hydrogen atom, [H]", "bond_dissociation_enthalpy_kj_per_mol": 329.4}
{"bond": "C-H", "radicals_formed": "[CH2]N(C)c1cccc2ccc(CN)cc12 + hydrogen atom, [H]", "bond_dissociation_enthalpy_kj_per_mol": 385.1}
{"bond": "C-N", "radicals_formed": "C[N]C + NCc1ccc2ccc[c]c2c1", "bond_dissociation_enthalpy_kj_per_mol": 391.8}
{"bond": "C-C", "radicals_formed": "CN(C)c1cccc2cc[c]cc12 + [CH2]N", "bond_dissociation_enthalpy_kj_per_mol": 399.6}
{"bond": "N-H", "radicals_formed": "CN(C)c1cccc2ccc(C[NH])cc12 + hydrogen atom, [H]", "bond_dissociation_enthalpy_kj_per_mol": 421.0}
{"bond": "C-H", "radicals_formed": "CN(C)c1cccc2ccc(CN)[c]c12 + hydrogen atom, [H]", "bond_dissociation_enthalpy_kj_per_mol": 469.4}
{"bond": "C-H", "radicals_formed": "CN(C)c1[c]ccc2ccc(CN)cc12 + hydrogen atom, [H]", "bond_dissociation_enthalpy_kj_per_mol": 469.5}
{"bond": "C-H", "radicals_formed": "CN(C)c1c[c]cc2ccc(CN)cc12 + hydrogen atom, [H]", "bond_dissociation_enthalpy_kj_per_mol": 469.5}
{"bond": "C-H", "radicals_formed": "CN(C)c1cccc2c[c]c(CN)cc12 + hydrogen atom, [H]", "bond_dissociation_enthalpy_kj_per_mol": 470.4}
{"bond": "C-H", "radicals_formed": "CN(C)c1cccc2[c]cc(CN)cc12 + hydrogen atom, [H]", "bond_dissociation_enthalpy_kj_per_mol": 471.7}
{"bond": "C-H", "radicals_formed": "CN(C)c1cc[c]c2ccc(CN)cc12 + hydrogen atom, [H]", "bond_dissociation_enthalpy_kj_per_mol": 474.9}